Calculated proton affinities (isolated molecules, 298.15 K, machine-learned potential, ±0.6 kcal/mol)

C#CC1CNCC2CCCC12C(N)=O

| ion formed | atom | proton affinity (kcal/mol) |
| --- | --- | --- |
| C#CC1C[NH2+]CC2CCCC12C(N)=O | N | 236.8 |

C#CC1CNCCc2ccccc21

| ion formed | atom | proton affinity (kcal/mol) |
| --- | --- | --- |
| C#CC1C[NH2+]CCc2ccccc21 | N | 228.9 |

C#CC1CSC([N+](=O)[O-])SCC1[Si](C)(C)C

| ion formed | atom | proton affinity (kcal/mol) |
| --- | --- | --- |
| C#CC1CSC([N+](=O)[O-])[SH+]CC1[Si](C)(C)C | S | 195.8 |
| C#CC1C[SH+]C([N+](=O)[O-])SCC1[Si](C)(C)C | S | 195.5 |

C#CC1CSCCC(C(=O)c2ccccc2)C1

| ion formed | atom | proton affinity (kcal/mol) |
| --- | --- | --- |
| C#CC1CSCCC(C(=[OH+])c2ccccc2)C1 | O | 210.1 |
| C#CC1C[SH+]CCC(C(=O)c2ccccc2)C1 | S | 206.6 |

C#CC1CSCCC(N)(N(C)C)C1OC

| ion formed | atom | proton affinity (kcal/mol) |
| --- | --- | --- |
| C#CC1CSCCC(N)([NH+](C)C)C1OC | N | 236.2 |
| C#CC1CSCCC([NH3+])(N(C)C)C1OC | N | 227.1 |
| C#CC1C[SH+]CCC(N)(N(C)C)C1OC | S | 210.4 |